Bond lengths and angles (calculated, gas phase, atoms numbered as in the SMILES, hydrogens last)

**N#CCc1cccc(-c2ccc(C#N)cc2)c1**

bond: length (Å)
- N1#C2: 1.156
- C2-C3: 1.462
- C3-C4: 1.514
- C4:C5: 1.394
- C5:C6: 1.388
- C6:C7: 1.390
- C7:C8: 1.395
- C8-C9: 1.478
- C9:C10: 1.398
- C10:C11: 1.386
- C11:C12: 1.396
- C12-C13: 1.434
- C13#N14: 1.158
- C12:C15: 1.396
- C15:C16: 1.386
- C8:C17: 1.398
- C17:C4: 1.389
- C16:C9: 1.398

angle: value (degrees)
- N1-C2-C3: 178.6
- C2-C3-C4: 113.2
- C3-C4-C5: 118.8
- C3-C4-C17: 121.7
- C5-C4-C17: 119.5
- C4-C5-C6: 120.1
- C5-C6-C7: 120.3
- C6-C7-C8: 120.3
- C7-C8-C9: 120.8
- C7-C8-C17: 119.0
- C9-C8-C17: 120.2
- C8-C9-C10: 120.6
- C8-C9-C16: 120.6
- C10-C9-C16: 118.8

**COc1c2c(nn1CNc1ccccc1)CCCCC2**

bond: length (Å)
- C1-O2: 1.433
- O2-C3: 1.351
- C3:C4: 1.380
- C4:C5: 1.413
- C5:N6: 1.331
- N6:N7: 1.353
- N7-C8: 1.449
- C8-N9: 1.448
- N9-C10: 1.416
- C10:C11: 1.396
- C11:C12: 1.388
- C12:C13: 1.393
- C13:C14: 1.390
- C14:C15: 1.392
- C5-C16: 1.491
- C16-C17: 1.528
- C17-C18: 1.528
- C18-C19: 1.528
- C19-C20: 1.529
- N7:C3: 1.354
- C15:C10: 1.394
- C20-C4: 1.494

angle: value (degrees)
- C1-O2-C3: 113.3
- O2-C3-C4: 131.9
- O2-C3-N7: 120.1
- C4-C3-N7: 108.0
- C3-C4-C5: 103.5
- C3-C4-C20: 128.0
- C5-C4-C20: 128.3
- C4-C5-N6: 112.0
- C4-C5-C16: 127.5
- N6-C5-C16: 120.5
- C5-N6-N7: 105.1
- N6-N7-C8: 119.0
- N6-N7-C3: 111.4
- C8-N7-C3: 129.3

**C=Cc1ccc(C(=O)OC)cc1C(N)=O**

bond: length (Å)
- C1=C2: 1.337
- C2-C3: 1.473
- C3:C4: 1.399
- C4:C5: 1.386
- C5:C6: 1.393
- C6-C7: 1.485
- C7=O8: 1.207
- C7-O9: 1.341
- O9-C10: 1.432
- C6:C11: 1.391
- C11:C12: 1.392
- C12-C13: 1.501
- C13-N14: 1.361
- C13=O15: 1.217
- C12:C3: 1.408

angle: value (degrees)
- C1-C2-C3: 123.4
- C2-C3-C4: 119.9
- C2-C3-C12: 122.0
- C4-C3-C12: 118.0
- C3-C4-C5: 121.8
- C4-C5-C6: 119.7
- C5-C6-C7: 122.6
- C5-C6-C11: 119.5
- C7-C6-C11: 117.9
- C6-C7-O8: 124.3
- C6-C7-O9: 112.4
- O8-C7-O9: 123.4
- C7-O9-C10: 114.3
- C6-C11-C12: 121.0

**C[C@@H](Cc1cccs1)OC(=O)C[SiH3]**

bond: length (Å)
- C1-C2: 1.512
- C2-C3: 1.520
- C3-C4: 1.500
- C4:C5: 1.369
- C5:C6: 1.423
- C6:C7: 1.365
- C7:S8: 1.711
- C2-O9: 1.441
- O9-C10: 1.349
- C10=O11: 1.206
- C10-C12: 1.492
- C12-Si13: 1.888
- S8:C4: 1.719

angle: value (degrees)
- C1-C2-C3: 112.5
- C1-C2-O9: 108.3
- C3-C2-O9: 107.0
- C2-C3-C4: 113.0
- C3-C4-C5: 129.0
- C3-C4-S8: 120.3
- C5-C4-S8: 110.6
- C4-C5-C6: 112.9
- C5-C6-C7: 112.6
- C6-C7-S8: 111.3
- C7-S8-C4: 92.6
- C2-O9-C10: 117.4
- O9-C10-O11: 124.3
- O9-C10-C12: 110.7

**C=C[C@@H]1CCC[C@@H](Sc2nncs2)N1**

bond: length (Å)
- C1=C2: 1.331
- C2-C3: 1.500
- C3-C4: 1.520
- C4-C5: 1.526
- C5-C6: 1.525
- C6-C7: 1.521
- C7-S8: 1.896
- S8-C9: 1.735
- C9:N10: 1.307
- N10:N11: 1.373
- N11:C12: 1.295
- C12:S13: 1.722
- C7-N14: 1.418
- N14-C3: 1.463
- S13:C9: 1.732

angle: value (degrees)
- C1-C2-C3: 126.0
- C2-C3-C4: 114.8
- C2-C3-N14: 108.2
- C4-C3-N14: 108.7
- C3-C4-C5: 110.4
- C4-C5-C6: 110.8
- C5-C6-C7: 111.4
- C6-C7-S8: 105.7
- C6-C7-N14: 111.0
- S8-C7-N14: 115.5
- C7-S8-C9: 98.8
- S8-C9-N10: 125.6
- S8-C9-S13: 120.7
- N10-C9-S13: 113.7